Bond dissociation enthalpies, computed (isolated molecules, 298.15 K, machine-learned potential, ±0.02 eV):

**CC(=N)NC(C)=O**

bond,radicals formed,bond dissociation enthalpy (eV)
C-C,CC(=N)N[C]=O + methyl radical ([CH3]),3.790
C-C,methyl radical ([CH3]) + CC(=O)N[C]=N,3.946
C-N,CC([NH])=N + acetyl radical (C[C]=O),3.976
C-H,[CH2]C(=N)NC(C)=O + hydrogen atom ([H]),4.096
N-H,CC(=[N])NC(C)=O + hydrogen atom ([H]),4.193
C-H,[CH2]C(=O)NC(C)=N + hydrogen atom ([H]),4.258
C-N,C[C]=N + CC([NH])=O,4.370
N-H,CC(=N)[N]C(C)=O + hydrogen atom ([H]),4.588

**COC(=O)c1ccc(NC(C)=O)nc1**

bond,radicals formed,bond dissociation enthalpy (eV)
C-N,COC(=O)c1ccc([NH])nc1 + acetyl radical (C[C]=O),3.815
C-O,methyl radical ([CH3]) + CC(=O)Nc1ccc(C([O])=O)cn1,3.826
C-C,COC(=O)c1ccc(N[C]=O)nc1 + methyl radical ([CH3]),3.858
C-H,[CH2]C(=O)Nc1ccc(C(=O)OC)cn1 + hydrogen atom ([H]),4.245
C-H,[CH2]OC(=O)c1ccc(NC(C)=O)nc1 + hydrogen atom ([H]),4.308
C-O,methoxy radical (C[O]) + CC(=O)Nc1ccc([C]=O)cn1,4.368
N-H,COC(=O)c1ccc([N]C(C)=O)nc1 + hydrogen atom ([H]),4.468
C-H,COC(=O)c1[c]nc(NC(C)=O)cc1 + hydrogen atom ([H]),4.720
C-C,CO[C]=O + CC(=O)Nc1cc[c]cn1,4.746
C-N,COC(=O)c1cc[c]nc1 + CC([NH])=O,4.849
C-H,COC(=O)c1[c]cc(NC(C)=O)nc1 + hydrogen atom ([H]),4.925
C-H,COC(=O)c1c[c]c(NC(C)=O)nc1 + hydrogen atom ([H]),4.961

**COC(=O)CC#CCC(=O)O**

bond,radicals formed,bond dissociation enthalpy (eV)
C-C,[CH2]C#CCC(=O)OC + O=[C]O,3.510
C-C,CO[C]=O + [CH2]C#CCC(=O)O,3.559
C-H,COC(=O)[CH]C#CCC(=O)O + hydrogen atom ([H]),3.727
C-H,COC(=O)CC#C[CH]C(=O)O + hydrogen atom ([H]),3.739
C-O,methyl radical ([CH3]) + [O]C(=O)CC#CCC(=O)O,3.876
C-H,[CH2]OC(=O)CC#CCC(=O)O + hydrogen atom ([H]),4.350
C-O,methoxy radical (C[O]) + O=[C]CC#CCC(=O)O,4.410
C-O,COC(=O)CC#CC[C]=O + hydroxyl radical ([OH]),4.797
O-H,COC(=O)CC#CCC([O])=O + hydrogen atom ([H]),4.817
C-C,[C]#CCC(=O)OC + [CH2]C(=O)O,5.238
C-C,[CH2]C(=O)OC + [C]#CCC(=O)O,5.250

**CCCC=COC(C)=O**

bond,radicals formed,bond dissociation enthalpy (eV)
C-C,ethyl radical ([CH2]C) + [CH2]C=COC(C)=O,3.175
C-O,CCCC=C[O] + acetyl radical (C[C]=O),3.182
C-H,CC[CH]C=COC(C)=O + hydrogen atom ([H]),3.693
C-C,methyl radical ([CH3]) + [CH2]CC=COC(C)=O,3.901
C-C,CCCC=CO[C]=O + methyl radical ([CH3]),4.107
C-H,[CH2]C(=O)OC=CCCC + hydrogen atom ([H]),4.265
C-H,C[CH]CC=COC(C)=O + hydrogen atom ([H]),4.303
C-O,[CH]=CCCC + CC([O])=O,4.357
C-H,[CH2]CCC=COC(C)=O + hydrogen atom ([H]),4.397
C-C,[CH2]CC + [CH]=COC(C)=O,4.485
C-H,CCC[C]=COC(C)=O + hydrogen atom ([H]),4.812
C-H,CCCC=[C]OC(C)=O + hydrogen atom ([H]),4.886